## Reaction enthalpies from bond strengths, calculated (isolated molecules, 298.15 K, bond dissociation enthalpies in kcal/mol, from a machine-learned potential, ±0.6 kcal/mol)

C#CCC1CCC=CC1C1CC1 + ClCl → C#CCC1CCC=CC1C1(Cl)CC1 + Cl
Broken: C-H in C#CCC1CCC=CC1C1CC1 106.6, Cl-Cl in ClCl 57.8
Formed: C-Cl in C#CCC1CCC=CC1C1(Cl)CC1 92.3, H-Cl in Cl 103.0
ΔH = 164.4 - 195.3 = -30.9 kcal/mol

C1=CC(C2CO2)C(c2ccncc2)CC1 + ClCl → Clc1cnccc1C1CCC=CC1C1CO1 + Cl
Broken: C-H in C1=CC(C2CO2)C(c2ccncc2)CC1 113.2, Cl-Cl in ClCl 57.8
Formed: C-Cl in Clc1cnccc1C1CCC=CC1C1CO1 96.8, H-Cl in Cl 103.0
ΔH = 171.0 - 199.8 = -28.8 kcal/mol

C1=CC(c2ccccc2)CCC1 + CCl → C + ClC1CCC=CC1c1ccccc1
Broken: H-C in C1=CC(c2ccccc2)CCC1 99.4, C-Cl in CCl 83.6
Formed: H-C in C 104.7, C-Cl in ClC1CCC=CC1c1ccccc1 86.0
ΔH = 183.0 - 190.7 = -7.7 kcal/mol